Tautomers (calculated, isolated molecules, 298.15 K, machine-learned potential, ±0.03 eV)

{"tautomer_a": "CC(=O)C[Si](C)(CNN)C1CCCNC1", "tautomer_b": "C=C(O)C[Si](C)(CNN)C1CCCNC1", "delta_h_a_to_b_ev": 0.649, "delta_g_a_to_b_ev": 0.654, "b_at_equilibrium": "<1"}
{"tautomer_a": "CC(=O)C[Si](C)(CNN)C1CCCNC1", "tautomer_b": "CC(O)=C[Si](C)(CNN)C1CCCNC1", "delta_h_a_to_b_ev": 0.555, "delta_g_a_to_b_ev": 0.571, "b_at_equilibrium": "<1"}
{"tautomer_a": "NC(=O)c1nccc(C(F)(F)F)n1", "tautomer_b": "N=C(O)c1nccc(C(F)(F)F)n1", "delta_h_a_to_b_ev": 0.499, "delta_g_a_to_b_ev": 0.516, "b_at_equilibrium": "<1"}
{"tautomer_a": "O=CN(COC(F)(F)F)C[N+](=O)[O-]", "tautomer_b": "O=CN(C=[N+]([O-])O)COC(F)(F)F", "delta_h_a_to_b_ev": 0.564, "delta_g_a_to_b_ev": 0.578, "b_at_equilibrium": "<1"}
{"tautomer_a": "COC(=O)c1cnc(OC(C)=O)cn1", "tautomer_b": "C=C(O)Oc1cnc(C(=O)OC)cn1", "delta_h_a_to_b_ev": 0.951, "delta_g_a_to_b_ev": 0.995, "b_at_equilibrium": "<1"}
{"tautomer_a": "CCc1ccc([N+](=O)[O-])cn1", "tautomer_b": "CC=C1C=CC(=[N+]([O-])O)C=N1", "delta_h_a_to_b_ev": 1.012, "delta_g_a_to_b_ev": 1.011, "b_at_equilibrium": "<1"}
{"tautomer_a": "CCc1ccc([N+](=O)[O-])cn1", "tautomer_b": "CC=C1C=CC([N+](=O)[O-])C=N1", "delta_h_a_to_b_ev": 1.147, "delta_g_a_to_b_ev": 1.139, "b_at_equilibrium": "<1"}
{"tautomer_a": "CC(=O)OCNC(=O)c1cccc(C2CC2)c1", "tautomer_b": "CC(=O)OCN=C(O)c1cccc(C2CC2)c1", "delta_h_a_to_b_ev": 0.573, "delta_g_a_to_b_ev": 0.595, "b_at_equilibrium": "<1"}
{"tautomer_a": "CC(=O)OCNC(=O)c1cccc(C2CC2)c1", "tautomer_b": "C=C(O)OCNC(=O)c1cccc(C2CC2)c1", "delta_h_a_to_b_ev": 1.126, "delta_g_a_to_b_ev": 1.175, "b_at_equilibrium": "<1"}
{"tautomer_a": "CC(=O)OCNC(=O)c1cccc(C2CC2)c1", "tautomer_b": "C=C(O)OCN=C(O)c1cccc(C2CC2)c1", "delta_h_a_to_b_ev": 1.762, "delta_g_a_to_b_ev": 1.778, "b_at_equilibrium": "<1"}